# Geometry, calculated (isolated molecules, Å, at the energy minimum)

48
C19H25N3S
C -1.1069 2.0331 -2.3177
H -0.8454 3.8544 0.7358
C 0.1953 3.5700 0.5395
H 2.5211 3.3910 -1.2138
N -0.5075 3.1070 -4.3780
H -1.4077 1.2818 0.4145
H 0.6789 3.3396 1.4868
H 1.6893 -1.2326 -3.2570
C 2.0779 4.0301 -1.9758
H -0.4642 -0.9311 -0.0688
C -1.3018 2.3200 -3.6657
C 0.6597 -1.0884 3.2462
H 1.7064 -1.9614 1.5722
C -0.0292 -3.5100 0.4737
C -0.2013 -0.0506 2.5289
N 0.5593 3.6406 -3.7786
C -0.0320 2.6234 -1.6794
C -2.2836 -4.0887 1.9785
C 0.4633 0.5217 1.3044
C 0.8068 3.4266 -2.4887
H -1.0006 -4.5757 -1.1147
C 0.8889 -0.8993 -2.6003
H 0.8484 -3.2741 -0.1167
H 0.2147 -1.7333 -2.4112
C -2.2067 -4.5268 0.6608
H -3.0209 -5.0886 0.2256
H -2.1387 1.8997 -4.2072
C 1.0586 -2.2900 2.3869
H -0.4320 0.7595 3.2257
C -1.0730 -4.2367 -0.0903
H -1.1560 -0.4976 2.2395
C -1.2357 -3.3657 2.5387
H -1.3112 -3.0351 3.5665
N 0.2774 2.4007 -0.3286
C 0.2481 -0.1148 -0.0438
S 1.6722 -0.3680 -1.0659
C -0.0946 -3.0624 1.7942
H 1.9086 5.0167 -1.5432
H -1.7821 1.3683 -1.7999
H 1.6573 -2.9664 3.0025
H 2.7641 4.1484 -2.8093
H 1.4599 0.9275 1.4500
H 0.1317 -1.4281 4.1395
H 0.7028 4.4154 0.0874
H -3.1592 -4.3112 2.5725
H 0.3530 -0.0822 -3.0756
C -0.3281 1.2504 0.2592
H 1.5745 -0.6070 3.6007
SMILES: CS[C@H]1[C@H](CCCc2ccccc2)[C@H]1N(C)c1ccnnc1C